Conformers (computed, gas phase, atoms numbered as in the SMILES, hydrogens last, machine-learned potential, ±0.4 kJ/mol)

CC/C=C/Cc1ccc(OC)cc1:

conformer: shape, ΔE (kJ/mol)
1: C1-C2-C3-C4 -119°; C3-C4-C5-C6 -119°; C4-C5-C6-C7 -114°; C8-C9-O10-C11 1°, 0.00
2: C1-C2-C3-C4 -118°; C3-C4-C5-C6 0°; C4-C5-C6-C7 -89°; C8-C9-O10-C11 -1°, 0.27
3: C1-C2-C3-C4 -118°; C3-C4-C5-C6 0°; C4-C5-C6-C7 -88°; C8-C9-O10-C11 -179°, 0.28
4: C1-C2-C3-C4 120°; C3-C4-C5-C6 -117°; C4-C5-C6-C7 -117°; C8-C9-O10-C11 -1°, 0.36
5: C1-C2-C3-C4 -120°; C3-C4-C5-C6 -121°; C4-C5-C6-C7 -117°; C8-C9-O10-C11 179°, 0.57

CC/C=C\Cc1ccc(OC)cc1:

1: C1-C2-C3-C4 -120°; C3-C4-C5-C6 115°; C4-C5-C6-C7 -59°; C8-C9-O10-C11 179°, 0.00
2: C1-C2-C3-C4 -117°; C3-C4-C5-C6 -114°; C4-C5-C6-C7 59°; C8-C9-O10-C11 179°, 0.33
3: C1-C2-C3-C4 -116°; C3-C4-C5-C6 120°; C4-C5-C6-C7 -72°; C8-C9-O10-C11 0°, 0.95
4: C1-C2-C3-C4 -111°; C3-C4-C5-C6 -115°; C4-C5-C6-C7 -111°; C8-C9-O10-C11 180°, 1.22
5: C1-C2-C3-C4 -113°; C3-C4-C5-C6 115°; C4-C5-C6-C7 -85°; C8-C9-O10-C11 -1°, 1.24

NCc1nc(N)co1:

1: H9-N1-C2-C3 -59°; N1-C2-C3-N4 -3°; N4-C5-N6-H13 -26°, 0.00
2: H9-N1-C2-C3 42°; N1-C2-C3-N4 -28°; N4-C5-N6-H13 26°, 5.23
3: H9-N1-C2-C3 62°; N1-C2-C3-N4 124°; N4-C5-N6-H13 -27°, 6.84